Computed reaction enthalpies from bond strengths (gas phase, 298.15 K, bond dissociation enthalpies in kJ/mol, ±2 kJ/mol)

Cc1ccc(C#N)nc1 + ClCl → N#Cc1ccc(Cl)cn1 + CCl
Broken: C-C in Cc1ccc(C#N)nc1 440.1, Cl-Cl in ClCl 242.0
Formed: C-Cl in N#Cc1ccc(Cl)cn1 403.4, C-Cl in CCl 349.7
ΔH = 682.1 - 753.1 = -71.0 kJ/mol

c1n[nH]c2c1NCC2 + CCl → CN1CCc2[nH]ncc21 + Cl
Broken: N-H in c1n[nH]c2c1NCC2 336.6, C-Cl in CCl 349.7
Formed: N-C in CN1CCc2[nH]ncc21 273.6, H-Cl in Cl 431.1
ΔH = 686.3 - 704.7 = -18.4 kJ/mol

CC(=N)COC(F)(F)F + Cl → FC(F)(F)OCCl + CC=N
Broken: C-C in CC(=N)COC(F)(F)F 367.7, Cl-H in Cl 431.1
Formed: C-Cl in FC(F)(F)OCCl 342.8, C-H in CC=N 397.1
ΔH = 798.8 - 739.9 = 58.9 kJ/mol

O=S(=O)(O)OCF + N → NF + COS(=O)(=O)O
Broken: F-C in O=S(=O)(O)OCF 488.7, N-H in N 448.6
Formed: F-N in NF 291.8, C-H in COS(=O)(=O)O 425.5
ΔH = 937.3 - 717.3 = 220.0 kJ/mol